# Enthalpies of homolysis (computed, isolated molecules, 298.15 K, some bonds left out, ±0.5 kcal/mol)

## FC(F)(F)N1CCOC(S)C1

bond	radicals formed	enthalpy of homolysis (kcal/mol)
C-S	FC(F)(F)N1C[CH]OCC1 + [SH]	73.5
S-H	FC(F)(F)N1CCOC([S])C1 + [H]	88.3
C-H	FC(F)(F)N1CCO[C](S)C1 + [H]	94.7
C-H	FC(F)(F)N1[CH]C(S)OCC1 + [H]	95.1
C-H	FC(F)(F)N1[CH]COC(S)C1 + [H]	96.6
C-N	F[C](F)F + SC1C[N]CCO1	96.8
C-H	FC(F)(F)N1C[CH]OC(S)C1 + [H]	97.9
C-F	[F] + F[C](F)N1CCOC(S)C1	125.2

## FC(F)(F)N1CCOC(c2ccccc2)C1

bond	radicals formed	enthalpy of homolysis (kcal/mol)
C-H	FC(F)(F)N1CCO[C](c2ccccc2)C1 + [H]	85.2
C-H	FC(F)(F)N1[CH]COC(c2ccccc2)C1 + [H]	94.4
C-N	F[C](F)F + c1ccc(C2C[N]CCO2)cc1	94.5
C-H	FC(F)(F)N1[CH]C(c2ccccc2)OCC1 + [H]	94.9
C-H	FC(F)(F)N1C[CH]OC(c2ccccc2)C1 + [H]	97.4
C-C	FC(F)(F)N1C[CH]OCC1 + [c]1ccccc1	99.8
C-H	FC(F)(F)N1CCOC(c2[c]cccc2)C1 + [H]	110.5
C-H	FC(F)(F)N1CCOC(c2c[c]ccc2)C1 + [H]	110.6
C-H	FC(F)(F)N1CCOC(c2cc[c]cc2)C1 + [H]	112.9
C-F	[F] + F[C](F)N1CCOC(c2ccccc2)C1	125.8

## FC(F)(F)N1CCOCC1

bond	radicals formed	enthalpy of homolysis (kcal/mol)
C-H	FC(F)(F)N1[CH]COCC1 + [H]	96.4
C-N	F[C](F)F + C1COCC[N]1	96.6
C-H	FC(F)(F)N1C[CH]OCC1 + [H]	97.6
C-F	[F] + F[C](F)N1CCOCC1	125.2

## FC1CN(Br)CCO1

bond	radicals formed	enthalpy of homolysis (kcal/mol)
Br-N	FC1C[N]CCO1 + [Br]	45.3
C-H	F[C]1CN(Br)CCO1 + [H]	97.3
C-H	FC1CN(Br)C[CH]O1 + [H]	98.6
C-F	[F] + BrN1C[CH]OCC1	114.7

## FC1CN(C(F)(F)F)CCO1

bond	radicals formed	enthalpy of homolysis (kcal/mol)
C-N	FC1C[N]CCO1 + F[C](F)F	94.6
C-H	FC1CN(C(F)(F)F)[CH]CO1 + [H]	96.7
C-H	FC1CN(C(F)(F)F)C[CH]O1 + [H]	97.7
C-H	F[C]1CN(C(F)(F)F)CCO1 + [H]	98.0
C-F	[F] + FC(F)(F)N1C[CH]OCC1	115.8
C-F	F[C](F)N1CCOC(F)C1 + [F]	125.3

## FC1CN(C2CC2)CCO1

bond	radicals formed	enthalpy of homolysis (kcal/mol)
C-N	FC1C[N]CCO1 + [CH]1CC1	92.1
C-H	FC1CN(C2CC2)[CH]CO1 + [H]	93.5
C-H	FC1CN(C2CC2)C[CH]O1 + [H]	98.9
C-H	F[C]1CN(C2CC2)CCO1 + [H]	99.2
C-H	FC1CN([C]2CC2)CCO1 + [H]	99.9
C-H	FC1CN(C2[CH]C2)CCO1 + [H]	109.6
C-F	[F] + [CH]1CN(C2CC2)CCO1	117.8

## FC1CN(Cc2ccccc2)CCO1

bond	radicals formed	enthalpy of homolysis (kcal/mol)
C-N	FC1C[N]CCO1 + [CH2]c1ccccc1	69.9
C-H	FC1CN([CH]c2ccccc2)CCO1 + [H]	84.9
C-H	FC1CN(Cc2ccccc2)[CH]CO1 + [H]	93.6
C-C	[CH2]N1CCOC(F)C1 + [c]1ccccc1	96.0
C-H	FC1CN(Cc2ccccc2)C[CH]O1 + [H]	98.8
C-H	F[C]1CN(Cc2ccccc2)CCO1 + [H]	99.1
C-H	FC1CN(Cc2c[c]ccc2)CCO1 + [H]	112.5
C-H	FC1CN(Cc2cc[c]cc2)CCO1 + [H]	112.9
C-H	FC1CN(Cc2[c]cccc2)CCO1 + [H]	113.6
C-F	[F] + [CH]1CN(Cc2ccccc2)CCO1	117.8

## FC1CN(Cl)CCO1

bond	radicals formed	enthalpy of homolysis (kcal/mol)
Cl-N	FC1C[N]CCO1 + [Cl]	57.8
C-H	FC1CN(Cl)C[CH]O1 + [H]	99.1
C-H	F[C]1CN(Cl)CCO1 + [H]	100.1
C-F	[F] + ClN1C[CH]OCC1	116.8